Calculated positions (Å), relaxed molecules. Atoms in the order of the SMILES, hydrogens last

C1: at (1.433, 0.168, 3.034)
C2: at (0.621, -0.410, 2.358)
C3: at (-0.332, -1.127, 1.512)
O4: at (-1.633, -0.622, 1.742)
C5: at (0.036, -1.013, 0.034)
O6: at (-0.983, -1.717, -0.655)
C7: at (0.097, 0.419, -0.452)
O8: at (0.225, 0.352, -1.860)
C9: at (0.177, 1.632, -2.451)
H10: at (2.138, 0.677, 3.643)
H11: at (-0.294, -2.191, 1.769)
H12: at (-2.182, -1.024, 1.060)
H13: at (1.006, -1.493, -0.128)
H14: at (-0.938, -1.424, -1.571)
H15: at (-0.820, 0.948, -0.178)
H16: at (0.952, 0.937, -0.008)
H17: at (0.288, 1.498, -3.523)
H18: at (0.987, 2.266, -2.081)
H19: at (-0.779, 2.122, -2.244)

SMILES: C#C[C@@H](O)[C@@H](O)COC


C1: at (1.943, -2.814, 4.184)
O2: at (2.082, -2.193, 2.900)
C3: at (0.928, -1.926, 2.298)
O4: at (-0.161, -2.164, 2.755)
C5: at (1.130, -1.278, 0.959)
O6: at (2.386, -1.142, 0.566)
C7: at (0.052, -0.877, 0.241)
C8: at (0.237, -0.248, -1.055)
O9: at (1.367, -0.064, -1.525)
C10: at (-0.973, 0.223, -1.798)
P11: at (-1.536, 1.864, -1.117)
C12: at (-2.836, 2.210, -2.367)
C13: at (-0.189, 2.915, -1.783)
H14: at (1.382, -2.168, 4.853)
H15: at (2.954, -2.961, 4.543)
H16: at (1.425, -3.764, 4.086)
H17: at (2.333, -0.702, -0.320)
H18: at (-0.932, -1.025, 0.654)
H19: at (-0.730, 0.318, -2.856)
H20: at (-1.798, -0.478, -1.662)
H21: at (-3.681, 1.541, -2.214)
H22: at (-2.463, 2.092, -3.384)
H23: at (-3.189, 3.233, -2.235)
H24: at (0.747, 2.674, -1.284)
H25: at (-0.059, 2.778, -2.857)
H26: at (-0.424, 3.960, -1.579)

SMILES: COC(=O)/C(O)=C/C(=O)CP(C)C


C1: at (-1.643, 1.173, 2.392)
S2: at (-0.698, -0.350, 2.336)
O3: at (-1.492, -1.317, 1.544)
C4: at (0.666, 0.245, 1.266)
C5: at (0.148, 0.603, -0.091)
O6: at (-0.204, 1.729, -0.381)
C7: at (-0.038, -0.509, -1.110)
O8: at (-0.678, -0.009, -2.250)
C9: at (1.309, -1.165, -1.446)
N10: at (1.651, -1.065, -2.742)
O11: at (1.981, -1.715, -0.592)
H12: at (-1.920, 1.480, 1.385)
H13: at (-1.055, 1.944, 2.885)
H14: at (-2.530, 0.946, 2.978)
H15: at (1.367, -0.585, 1.209)
H16: at (1.101, 1.115, 1.753)
H17: at (-0.644, -1.276, -0.613)
H18: at (-0.811, 0.936, -2.078)
H19: at (1.003, -0.654, -3.388)
H20: at (2.486, -1.523, -3.056)

SMILES: C[S@@](=O)CC(=O)[C@@H](O)C(N)=O


C1: at (-2.311, -1.529, -0.833)
Si2: at (-0.832, -1.035, 0.177)
C3: at (-1.211, -1.032, 2.007)
C4: at (0.648, -2.110, -0.181)
C5: at (-0.354, 0.751, -0.349)
O6: at (-0.812, 1.235, -1.373)
C7: at (0.616, 1.562, 0.501)
C8: at (1.386, 2.573, -0.324)
C9: at (2.335, 1.904, -1.279)
O10: at (2.490, 0.708, -1.346)
H11: at (-3.164, -0.884, -0.618)
H12: at (-2.088, -1.441, -1.895)
H13: at (-2.601, -2.560, -0.625)
H14: at (-2.056, -0.382, 2.239)
H15: at (-1.466, -2.039, 2.345)
H16: at (-0.355, -0.696, 2.592)
H17: at (0.910, -2.066, -1.237)
H18: at (1.521, -1.782, 0.384)
H19: at (0.442, -3.149, 0.081)
H20: at (0.020, 2.064, 1.269)
H21: at (1.296, 0.884, 1.020)
H22: at (0.707, 3.190, -0.916)
H23: at (1.968, 3.255, 0.300)
H24: at (2.909, 2.579, -1.938)

SMILES: C[Si](C)(C)C(=O)CCC=O


C1: at (0.076, 3.155, -1.465)
C2: at (0.313, 1.937, -0.613)
O3: at (1.441, 1.629, -0.240)
N4: at (-0.774, 1.209, -0.284)
C5: at (-0.722, 0.081, 0.637)
C6: at (-0.047, -1.161, 0.055)
O7: at (1.361, -1.067, 0.109)
C8: at (-0.416, -2.394, 0.875)
O9: at (0.010, -2.240, 2.201)
S10: at (0.196, -3.913, 0.075)
H11: at (0.420, 4.028, -0.916)
H12: at (-0.967, 3.288, -1.740)
H13: at (0.679, 3.069, -2.365)
H14: at (-1.667, 1.513, -0.622)
H15: at (-0.198, 0.378, 1.545)
H16: at (-1.750, -0.156, 0.903)
H17: at (-0.392, -1.303, -0.975)
H18: at (1.602, -0.130, 0.004)
H19: at (-1.498, -2.517, 0.904)
H20: at (0.943, -2.005, 2.152)
H21: at (1.393, -3.402, -0.238)

SMILES: CC(=O)NC[C@@H](O)[C@H](O)S


C1: at (-2.053, -0.919, -1.377)
S2: at (-1.058, 0.538, -1.384)
O3: at (-1.932, 1.671, -1.328)
O4: at (-0.095, 0.412, -2.438)
C5: at (-0.213, 0.448, 0.152)
C6: at (1.102, 0.252, 0.165)
C7: at (1.900, 0.220, 1.416)
O8: at (1.106, 0.458, 2.513)
Br9: at (2.741, -1.583, 1.517)
H10: at (-2.708, -0.897, -0.510)
H11: at (-1.405, -1.790, -1.367)
H12: at (-2.638, -0.885, -2.293)
H13: at (-0.807, 0.606, 1.040)
H14: at (1.640, 0.116, -0.764)
H15: at (2.765, 0.876, 1.359)
H16: at (1.657, 0.474, 3.299)

SMILES: CS(=O)(=O)/C=C/[C@@H](O)Br